Calculated reaction thermochemistry (isolated molecules, 298.15 K, ±0.03 eV)

reaction: ΔH (eV)
O=C1CC(O)CCN1S -> O=C1CCN(S)C(=O)C1 + hydrogen, [H][H]: 0.706
O=C1CC(O)CCN1S + chlorine, ClCl -> O=C1CC(O)C(Cl)CN1S + hydrogen chloride, Cl: -1.320
CC(N=O)c1ccncc1 + chlorine, ClCl -> CC(N=O)c1ccncc1Cl + hydrogen chloride, Cl: -1.225
CC(N=O)c1ccncc1 + chlorine, ClCl -> O=NC(CCl)c1ccncc1 + hydrogen chloride, Cl: -1.133